## Effects of one substituent (calculated, isolated molecules, 298.15 K, from a machine-learned potential, ±2 kJ/mol)

### Bond dissociation enthalpy

substituent: molecule, product, bond dissociation enthalpy (kJ/mol)
cyano: N#CCCCCF, [CH2]CC#N + [CH2]CF, 384
methylsulfonyl: CS(=O)(=O)CCCCF, [CH2]CS(C)(=O)=O + [CH2]CF, 376
hydroxy: OCCCCF, [CH2]CO + [CH2]CF, 380
amino: NCCCCF, [CH2]CN + [CH2]CF, 377
formyl: O=CCCCCF, [CH2]CC=O + [CH2]CF, 378
aminomethyl: NCCCCCF, [CH2]CCN + [CH2]CF, 376
benzyl: FCCCCCc1ccccc1, [CH2]CF + [CH2]CCc1ccccc1, 378
hydroxymethyl: OCCCCCF, [CH2]CCO + [CH2]CF, 376
fluoro: FCCCCF, [CH2]CF + [CH2]CF, 383
chloro: FCCCCCl, [CH2]CF + [CH2]CCl, 378
ethynyl: C#CCCCCF, C#CC[CH2] + [CH2]CF, 383
phenyl: FCCCCc1ccccc1, [CH2]CF + [CH2]Cc1ccccc1, 380
trifluoromethyl: FCCCCC(F)(F)F, [CH2]CF + [CH2]CC(F)(F)F, 380
methoxy: COCCCCF, [CH2]COC + [CH2]CF, 383
nitro: O=[N+]([O-])CCCCF, [CH2]C[N+](=O)[O-] + [CH2]CF, 384
mercapto: FCCCCS, [CH2]CF + [CH2]CS, 374
cyclopropyl: FCCCCC1CC1, [CH2]CF + [CH2]CC1CC1, 376
methoxycarbonyl: COC(=O)CCCCF, [CH2]CC(=O)OC + [CH2]CF, 380
ethyl: CCCCCCF, [CH2]CCC + [CH2]CF, 377
carbamoyl: NC(=O)CCCCF, [CH2]CC(N)=O + [CH2]CF, 381
acetamido: CC(=O)NCCCCF, [CH2]CNC(C)=O + [CH2]CF, 385
isopropyl: CC(C)CCCCF, [CH2]CC(C)C + [CH2]CF, 376
acetyl: CC(=O)CCCCF, [CH2]CC(C)=O + [CH2]CF, 379
bromo: FCCCCBr, [CH2]CF + [CH2]CBr, 370
acetoxy: CC(=O)OCCCCF, [CH2]COC(C)=O + [CH2]CF, 383
vinyl: C=CCCCCF, [CH2]CC=C + [CH2]CF, 378
carboxy: O=C(O)CCCCF, [CH2]CC(=O)O + [CH2]CF, 380
tert-butyl: CC(C)(C)CCCCF, [CH2]CC(C)(C)C + [CH2]CF, 374
H: CCCCF, [CH2]C + [CH2]CF, 375
methylthio: CSCCCCF, [CH2]CSC + [CH2]CF, 374
methyl: CCCCCF, [CH2]CC + [CH2]CF, 377
dimethylamino: CN(C)CCCCF, [CH2]CN(C)C + [CH2]CF, 378

### Hydration of the carbonyl group with O

substituent: molecule, product, reaction enthalpy (kJ/mol)
isopropyl: CC(C)CC(=O)CC(=O)N=[N+]=[N-], CC(C)CC(O)(O)CC(=O)N=[N+]=[N-], -30
carbamoyl: [N-]=[N+]=NC(=O)CC(=O)CC(N)=O, [N-]=[N+]=NC(=O)CC(O)(O)CC(N)=O, -47
methoxy: COCC(=O)CC(=O)N=[N+]=[N-], COCC(O)(O)CC(=O)N=[N+]=[N-], -38
tert-butyl: CC(C)(C)CC(=O)CC(=O)N=[N+]=[N-], CC(C)(C)CC(O)(O)CC(=O)N=[N+]=[N-], -26
acetamido: CC(=O)NCC(=O)CC(=O)N=[N+]=[N-], CC(=O)NCC(O)(O)CC(=O)N=[N+]=[N-], -41
cyano: N#CCC(=O)CC(=O)N=[N+]=[N-], N#CCC(O)(O)CC(=O)N=[N+]=[N-], -43
H: CC(=O)CC(=O)N=[N+]=[N-], CC(O)(O)CC(=O)N=[N+]=[N-], -39